## Calculated proton affinities (gas phase, 298.15 K, ±2 kJ/mol)

### C=CCCOC(=N)CCCO

ion formed	atom	proton affinity (kJ/mol)
C=CCCOC(=[NH2+])CCCO	N	987
C=CCC[OH+]C(=N)CCCO	O	859

### Fc1cc(S)on1

ion formed	atom	proton affinity (kJ/mol)
Fc1cc(S)o[nH+]1	N	828
Fc1cc([SH2+])on1	S	695

### CP(C)c1nc2cc([N+](=O)[O-])cnc2o1

ion formed	atom	proton affinity (kJ/mol)
C[PH+](C)c1nc2cc([N+](=O)[O-])cnc2o1	P	878
CP(C)c1[nH+]c2cc([N+](=O)[O-])cnc2o1	N	871
CP(C)c1nc2cc([N+](=O)[O-])c[nH+]c2o1	N	865

### CC(C#N)c1ccc(C(F)(F)F)cc1

ion formed	atom	proton affinity (kJ/mol)
CC(C#[NH+])c1ccc(C(F)(F)F)cc1	N	791

### CCCOC(=O)OCCC

ion formed	atom	proton affinity (kJ/mol)
CCCOC(=[OH+])OCCC	O	856
CCCOC(=O)[OH+]CCC	O	770

### COCc1cnc[nH]1

ion formed	atom	proton affinity (kJ/mol)
COCc1c[nH+]c[nH]1	N	967
C[OH+]Cc1cnc[nH]1	O	807

### N#CC1(C(F)(F)F)CN(C=NO)C(S)(C(=O)O)C1

ion formed	atom	proton affinity (kJ/mol)
N#CC1(C(F)(F)F)CN(C=[NH+]O)C(S)(C(=O)O)C1	N	902
N#CC1(C(F)(F)F)CN(C=NO)C([SH2+])(C(=O)O)C1	S	802
N#CC1(C(F)(F)F)CN(C=N[OH2+])C(S)(C(=O)O)C1	O	782
[NH+]#CC1(C(F)(F)F)CN(C=NO)C(S)(C(=O)O)C1	N	777